**Isomers (calculated, isolated molecules, 298.15 K, ±0.01 eV)**

**C9H14N4O**

isomer,ΔH relative to the lowest isomer listed (eV)
c1nc2c([nH]1)NC[C@@H]1NCOC[C@H]1C2,0.000
c1nc2c([nH]1)NC[C@@H]1NCOC[C@@H]1C2,0.073

**C8H14OS**

isomer,ΔH relative to the lowest isomer listed (eV)
CS[C@@H]1C=CCC[C@H]1CO,0.000
CS[C@@H]1C=CCC[C@@H]1CO,0.041